**Enthalpies of isomers (calculated, gas phase, 298.15 K)**

C5H9NO3S (±1.9 kJ/mol)

isomer,relative enthalpy (kJ/mol)
NC(=O)CSCCC(=O)O,0
O=C(O)CCNC(=O)CS,10
CC(=O)NCSCC(=O)O,26
CSCOC(=O)CC(N)=O,45
CSCOC(=O)[C@H](N)C=O,152
C[S@](=O)[C@@H]1N[C@H]1CC(=O)O,226
CS(=O)(=O)C/C=N/CC=O,232
CSC/C(=N/O)OC(C)=O,242
COC(=O)/C=N/C[S@](C)=O,251
C#CCS(=O)(=O)NCCO,333
C#CCNS(=O)(=O)COC,388
O=[N+]([O-])[C@H]1CCOCSC1,415

C6H10F2O (±0.8 kJ/mol)

isomer,relative enthalpy (kJ/mol)
OCC[C@H]1C[C@@H]1C(F)F,0
OCC[C@H]1C[C@H]1C(F)F,10

C12H15NO (±3 kJ/mol)

isomer,relative enthalpy (kJ/mol)
O=CN(Cc1ccccc1)CC1CC1,0
C=CCC(=N)OCc1ccc(C)cc1,3
N=C(CC1CC1)OCc1ccccc1,36

C10H14O3 (±2 kJ/mol)

isomer,relative enthalpy (kJ/mol)
C=C[C@H]1C[C@H](C(=O)OC)CCC1=O,0
C=C[C@H](OC/C=C/[C@@H]1CO1)[C@H]1CO1,387

C12H15N3OS (±1.1 kJ/mol)

isomer,relative enthalpy (kJ/mol)
C(=N/[C@H]1SCN[C@@H]2OCC[C@H]12)/c1cccnc1,0
C(=N/[C@H]1SCN[C@H]2OCC[C@H]21)/c1cccnc1,3
C(=N/[C@H]1SCN[C@@H]2OCC[C@@H]12)/c1cccnc1,3
C(=N/[C@H]1SCN[C@H]2OCC[C@@H]21)/c1cccnc1,17

C10H15N5O4 (±1.2 kJ/mol)

isomer,relative enthalpy (kJ/mol)
C#C[C@]12ON[C@H]([N+](=O)[O-])[C@H]1NCC[C@]2(NC)C(N)=O,0
C#C[C@]12ON[C@@H]([N+](=O)[O-])[C@H]1NCC[C@]2(NC)C(N)=O,0
C#C[C@]12ON[C@H]([N+](=O)[O-])[C@H]1NCC[C@@]2(NC)C(N)=O,3
C#C[C@]12ON[C@H]([N+](=O)[O-])[C@@H]1NCC[C@]2(NC)C(N)=O,24

C17H21F3N2O2 (±1.4 kJ/mol)

isomer,relative enthalpy (kJ/mol)
COC(=O)c1nc(F)c(C(F)F)cc1CN[C@H]1CC[C@@H]2CCC[C@@H]21,0
COC(=O)c1nc(F)c(C(F)F)cc1CN[C@H]1CC[C@H]2CCC[C@H]21,5
COC(=O)c1nc(F)c(C(F)F)cc1CN[C@H]1CC[C@H]2CCC[C@@H]21,38
COC(=O)c1nc(F)c(C(F)F)cc1CN[C@H]1CC[C@@H]2CCC[C@H]21,40

C9H8ClFS (±2 kJ/mol)

isomer,relative enthalpy (kJ/mol)
FCCC(=S)c1ccc(Cl)cc1,0
FCC(=S)Cc1ccc(Cl)cc1,12